Calculated positions (Å), relaxed molecules. Atoms in the order of the SMILES, hydrogens last

# C=CC[C@@H]1C=C[C@@H](Oc2ccccc2)C=C1

Positions:
C1 -0.272 4.865 -2.486
C2 -0.831 4.499 -1.334
C3 -0.191 3.595 -0.328
C4 -0.996 2.298 -0.098
C5 -0.449 1.545 1.073
C6 0.060 0.315 1.001
C7 0.129 -0.466 -0.274
O8 -0.529 -1.734 -0.130
C9 0.131 -2.744 0.500
C10 -0.565 -3.953 0.574
C11 0.012 -5.053 1.185
C12 1.291 -4.968 1.735
C13 1.977 -3.766 1.661
C14 1.408 -2.648 1.051
C15 -0.543 0.227 -1.414
C16 -1.043 1.459 -1.335
H17 0.716 4.521 -2.763
H18 -0.783 5.520 -3.178
H19 -1.825 4.860 -1.092
H20 -0.110 4.118 0.629
H21 0.820 3.334 -0.647
H22 -2.022 2.604 0.146
H23 -0.469 2.055 2.029
H24 0.431 -0.170 1.895
H25 1.172 -0.662 -0.547
H26 -1.554 -4.002 0.142
H27 -0.538 -5.982 1.235
H28 1.740 -5.826 2.211
H29 2.968 -3.682 2.084
H30 1.965 -1.725 1.022
H31 -0.605 -0.336 -2.337
H32 -1.496 1.905 -2.211

# CS(=O)(=O)c1ccc(CO)o1

Positions:
C1 -2.463 -0.275 -1.625
S2 -0.813 -0.757 -2.017
O3 -0.264 0.230 -2.893
O4 -0.813 -2.144 -2.366
C5 0.011 -0.660 -0.483
C6 0.497 -1.641 0.318
C7 1.092 -0.967 1.429
C8 0.911 0.363 1.219
C9 1.321 1.589 1.950
O10 2.359 2.294 1.293
O11 0.242 0.570 0.048
H12 -3.017 -0.315 -2.561
H13 -2.872 -0.976 -0.905
H14 -2.448 0.739 -1.236
H15 0.442 -2.696 0.119
H16 1.601 -1.410 2.267
H17 0.450 2.232 2.106
H18 1.710 1.299 2.923
H19 2.054 2.526 0.414